Geometry and vibrations of ONCO[C@@H]1CN[C@H]2CC[C@@H]21, C7H14N2O2, computed (gas phase, Å, at the energy minimum)

25
ONCO[C@@H]1CN[C@H]2CC[C@@H]21
C -1.63 -1.23 -0.67
C -1.00 -0.12 0.22
H 3.01 1.52 -1.67
C -1.91 -1.97 0.69
H -2.48 -0.96 -1.28
H 1.42 0.72 2.12
C 1.43 0.30 -1.64
N -0.37 -0.45 2.42
H 1.32 3.06 -2.70
N 2.14 1.43 -2.19
C 0.20 0.80 0.34
O 1.42 2.63 -1.85
H -2.83 -1.61 1.14
H -1.84 0.43 0.65
C 0.36 0.76 1.89
C -0.67 -1.20 1.21
H 0.06 1.81 -0.02
O 1.38 0.24 -0.24
H -0.06 1.66 2.33
H 0.42 0.30 -2.07
H 0.23 -0.96 3.04
H -0.89 -1.77 -1.26
H 0.21 -1.74 0.84
H 1.97 -0.58 -1.98
H -1.88 -3.06 0.70

Vibrational wavenumbers, cm⁻¹: 34, 72, 95, 140, 183, 233, 282, 324, 348, 386, 424, 446, 582, 600, 646, 730, 775, 825, 836, 859, 885, 912, 920, 938, 971, 994, 1049, 1055, 1079, 1086, 1106, 1122, 1149, 1180, 1201, 1208, 1218, 1229, 1246, 1248, 1290, 1306, 1327, 1348, 1370, 1381, 1406, 1411, 1429, 1443, 1477, 1488, 1501, 1508, 1509, 2982, 3023, 3054, 3055, 3072, 3075, 3098, 3108, 3115, 3134, 3145, 3484, 3538, 3836
Zero-point energy: 138.0 kcal/mol
Entropy at 298.15 K (vibrations below 60 cm^-1 counted as 60): 423.6 J/(mol K)
Rotational constants (GHz): 2.064, 0.695, 0.594